Isomers (calculated, isolated molecules, 298.15 K):

**C16H29N3O2S2 (±0.3 kcal/mol)**

isomer: enthalpy above the lowest of these (kcal/mol)
CN(C)[C@]1(/C=N\C2CCCC2)CCC[C@]2(S(N)(=O)=O)CCS[C@@H]21: 13.1
CN(C)[C@]1(/C=N/C2CCCC2)CCC[C@@]2(S(N)(=O)=O)CCS[C@@H]21: 10.8
CN(C)[C@]1(/C=N/C2CCCC2)CCC[C@]2(S(N)(=O)=O)CCS[C@H]21: 10.8
CN(C)[C@]1(/C=N/C2CCCC2)CCC[C@]2(S(N)(=O)=O)CCS[C@@H]21: 0.0

**C12H22BrNO2 (±0.7 kcal/mol)**

COC(=O)[C@H]1CCCC[C@@H](C(C)C)[C@H](Br)N1: 12.8
CCNC(=O)[C@@H]1[C@@H](Br)CCO[C@H]1C(C)(C)C: 0.0

**C17H34N3OPS (±0.3 kcal/mol)**

CP(C)[C@]1(O[C@H]2CCCNC2)CCN[C@H]2CCCC[C@H]2[C@@H](N)S1: 7.3
CP(C)[C@]1(O[C@H]2CCCNC2)CCN[C@H]2CCCC[C@H]2[C@H](N)S1: 4.0
CP(C)[C@]1(O[C@H]2CCCNC2)CCN[C@@H]2CCCC[C@H]2[C@H](N)S1: 2.7
CP(C)[C@]1(O[C@H]2CCCNC2)CCN[C@@H]2CCCC[C@H]2[C@@H](N)S1: 0.0